# Enthalpies of isomers (calculated, gas phase, 298.15 K)

## C17H21N3S (±0.9 kcal/mol)

isomer	ΔH relative to the lowest isomer listed (kcal/mol)
c1cc(C[C@H]2CS[C@@H]3CCCC[C@H]3C2)c2nncnc2c1	0.0
C#Cc1cncc(N(C)[C@H]2C[C@H]3C[C@H]4SCC[C@]34C2)c1N	66.2

## C9H9ClO2 (±0.5 kcal/mol)

isomer	ΔH relative to the lowest isomer listed (kcal/mol)
COC(=O)c1cccc(CCl)c1	0.0
O/C(=C\Oc1ccccc1)CCl	28.4

## C13H25N4OP (±0.3 kcal/mol)

isomer	ΔH relative to the lowest isomer listed (kcal/mol)
CCO[C@H](NN)[P@](C)C[C@H](C)c1cccc(CN)n1	0.0
CCO[C@H](NN)[P@@](C)C[C@@H](C)c1cccc(CN)n1	0.6
CCO[C@H](NN)[P@@](C)C[C@H](C)c1cccc(CN)n1	2.0
CCO[C@H](NN)[P@](C)C[C@@H](C)c1cccc(CN)n1	2.4